Conformers (calculated, isolated molecules, atoms numbered as in the SMILES, hydrogens last, ±0.004 eV)

**O=C1OC[C@@H](c2cccs2)[C@@H]1CCl**

conformer,shape,energy above the lowest (eV)
1,C4-C5-C6-C7 -126°; C5-C11-C12-Cl13 -53°,0.000
2,C4-C5-C6-C7 53°; C5-C11-C12-Cl13 -55°,0.032
3,C4-C5-C6-C7 63°; C5-C11-C12-Cl13 68°,0.072
4,C4-C5-C6-C7 -126°; C5-C11-C12-Cl13 -54°,0.084
5,C4-C5-C6-C7 29°; C5-C11-C12-Cl13 67°,0.090

**O=C1OC[C@@H](c2cccs2)[C@H]1CCl**

conformer,shape,energy above the lowest (eV)
1,C4-C5-C6-C7 -140°; C5-C11-C12-Cl13 -69°,0.000
2,C4-C5-C6-C7 31°; C5-C11-C12-Cl13 66°,0.080
3,C4-C5-C6-C7 -140°; C5-C11-C12-Cl13 68°,0.104
4,C4-C5-C6-C7 39°; C5-C11-C12-Cl13 -164°,0.138
5,C4-C5-C6-C7 29°; C5-C11-C12-Cl13 71°,0.190

**O=C1OC[C@@H](c2cccs2)[C@@H]1Cc1ccccc1**

conformer,shape,energy above the lowest (eV)
1,C4-C5-C6-C7 -117°; C5-C11-C12-C13 -47°; C11-C12-C13-C14 -79°,0.000
2,C4-C5-C6-C7 62°; C5-C11-C12-C13 -48°; C11-C12-C13-C14 -79°,0.027
3,C4-C5-C6-C7 84°; C5-C11-C12-C13 70°; C11-C12-C13-C14 81°,0.058
4,C4-C5-C6-C7 33°; C5-C11-C12-C13 -53°; C11-C12-C13-C14 99°,0.077